Electron affinities of radicals, computed (isolated molecules, 298.15 K, ±2 kJ/mol)

radical,anion,electron affinity (kJ/mol)
[NH]c1cccc(C(=O)CS)c1,[NH-]c1cccc(C(=O)CS)c1,209
Nc1cccc(C(=O)[CH]S)c1,Nc1cccc(C(=O)[CH-]S)c1,187
Nc1cccc(C(=O)C[S])c1,Nc1cccc(C(=O)C[S-])c1,248
COC(CCl)([N]C(C)=O)OC,COC(CCl)([N-]C(C)=O)OC,314
[CH2]C(=O)NC(CCl)(OC)OC,[CH2-]C(=O)NC(CCl)(OC)OC,188